Computed proton affinities of c1nsc2c1CCCC2 (isolated molecules, 298.15 K, from a machine-learned potential, ±2 kJ/mol)

ion formed,atom,proton affinity (kJ/mol)
c1[nH+]sc2c1CCCC2,N,917.7